Calculated conformers of CC(=O)CC=C=CC#N (isolated molecules, atoms numbered as in the SMILES, hydrogens last, machine-learned potential, ±0.4 kJ/mol)

conformer,shape,ΔE (kJ/mol)
1,C1-C2-C4-C5 171°; C2-C4-C5-C6 -133°,0.00
2,C1-C2-C4-C5 -86°; C2-C4-C5-C6 113°,2.22
3,C1-C2-C4-C5 74°; C2-C4-C5-C6 111°,7.28